Computed heats of reaction (gas phase, 298.15 K, ±0.03 eV):

reaction: type | reaction enthalpy (eV)
- COC(=O)C1NC(=O)C1F + ClCl (chlorine) → COC(=O)C1NC(=O)C1(F)Cl + Cl (hydrogen chloride): chlorination of a saturated carbon | -1.255
- COC(=O)C1NC(=O)C1F + C (methane) → CC1NC(=O)C1F + COC=O (methyl formate): exchange of groups with methane | 0.226
- COC(=O)C1NC(=O)C1F + O (water) → CO (methanol) + O=C1NC(C(=O)O)C1F: hydrolysis of the C(=O)-O bond | 0.240
- COC(=O)C1NC(=O)C1F + ClCl (chlorine) → O=C1NC(C(=O)OCCl)C1F + Cl (hydrogen chloride): chlorination of a saturated carbon | -1.154
- C=C(C)CBP(C)C + C (methane) → C=C(C)C (isobutene) + CBP(C)C: exchange of groups with methane | 0.061
- C=C(C)CBP(C)C + [H][H] (hydrogen) → CC(C)CBP(C)C: hydrogenation of the C=C bond | -1.192
- C=C(C)CBP(C)C + ClCl (chlorine) → C=C(C)CBP(C)CCl + Cl (hydrogen chloride): chlorination of a saturated carbon | -1.127
- C=C(C)CBP(C)C + Br (hydrogen bromide) → CP(C)BCC(C)(C)Br: addition of hydrogen bromide to the C=C bond | -0.850